Dissociation curves (calculated, isolated molecules, molecules kept rigid in the shapes that they have in contact, zero with the same shapes far apart, from a machine-learned potential, ±0.1 kcal/mol)

hydrogen cyanide, C#N and chloroform, ClC(Cl)Cl, N···Cl:

distance (Å): energy (kcal/mol)
3.32: -2.2
3.52: -3.3
3.72: -3.6
3.92: -3.5
4.12: -3.1
4.42: -2.5
4.72: -2.0
5.22: -1.3
5.72: -0.9
6.72: -0.5
7.72: -0.3
9.72: -0.1

NCCO[SiH2][SiH3] and ethylene oxide, C1CO1, Si···O:

2.87: -4.5
3.07: -5.7
3.27: -6.0
3.47: -5.8
3.67: -5.4
3.97: -4.5
4.27: -3.7
4.77: -2.5
5.27: -1.7
6.27: -0.8
7.27: -0.4
9.27: -0.2